## Geometry of C=C[C@H]1CCN(C(=O)O)C1, C7H11NO2 (computed, isolated molecules, Å, at the energy minimum)

21
C=C[C@H]1CCN(C(=O)O)C1
C -2.6502 -1.4439 -1.5390
C -2.0505 -0.4967 -0.8200
C -0.5735 -0.3650 -0.6593
C -0.0090 0.9823 -1.1285
C 1.3643 1.0408 -0.4718
N 1.1491 0.3092 0.7716
C 2.0255 0.3930 1.7844
O 3.0659 1.0171 1.7681
O 1.6096 -0.3190 2.8651
C -0.1150 -0.4171 0.8010
H -2.0751 -2.1987 -2.0593
H -3.7257 -1.4880 -1.6282
H -2.6528 0.2484 -0.3084
H -0.0761 -1.1663 -1.2112
H 0.0345 1.0630 -2.2119
H -0.6398 1.7889 -0.7494
H 1.7097 2.0501 -0.2615
H 2.1231 0.5441 -1.0798
H 2.3012 -0.1917 3.5226
H -0.8370 0.0827 1.4527
H 0.0217 -1.4332 1.1628

Rotational constants (GHz): 3.277, 0.729, 0.620